Tautomeric equilibria (calculated, isolated molecules, 298.15 K, from a machine-learned potential, ±0.5 kcal/mol):

tautomer A,tautomer B,ΔH (A to B) (kcal/mol),ΔG (A to B) (kcal/mol)
C=C(O)c1coc(C(=O)O)n1,CC(=O)c1coc(C(=O)O)n1,-10.1,-10.7